Electron affinities of radicals (calculated, isolated molecules, 298.15 K, from a machine-learned potential, ±0.5 kcal/mol):

radical           anion              electron affinity (kcal/mol)
COC(C)[NH]        COC(C)[NH-]        29.8
COC(=O)CC([NH])O  COC(=O)CC([NH-])O  37.2
COC(=O)[CH]C(N)O  COC(=O)[CH-]C(N)O  49.0
COC(=O)CC(N)[O]   COC(=O)CC(N)[O-]   54.9